Vibrations (computed, gas phase, harmonic):

**O[C@H](/C=C/[C@H]1CO1)c1ccc(C(F)(F)F)cc1, C12H11F3O2**

Frequencies (harmonic, cm-1): 7, 20, 30, 46, 79, 123, 145, 158, 188, 240, 249, 302, 310, 339, 374, 404, 412, 434, 460, 516, 544, 585, 604, 641, 646, 664, 753, 767, 808, 828, 847, 862, 882, 895, 970, 978, 998, 1001, 1037, 1064, 1073, 1091, 1100, 1130, 1136, 1166, 1175, 1176, 1197, 1204, 1213, 1232, 1263, 1278, 1315, 1339, 1346, 1359, 1372, 1414, 1430, 1444, 1524, 1560, 1631, 1670, 1716, 3001, 3110, 3134, 3152, 3169, 3175, 3207, 3208, 3212, 3227, 3839
Zero-point energy: 131.8 kcal/mol
Entropy at 298.15 K (vibrations below 60 cm^-1 counted as 60): 529.6 J/(mol K)
Rotational constants (GHz): 0.874, 0.194, 0.174

**O[C@H](/C=C/[C@H]1CO1)c1ccc(Cl)cc1, C11H11ClO2**

Frequencies (harmonic, cm-1): 16, 33, 47, 96, 126, 149, 190, 231, 281, 291, 314, 346, 386, 396, 414, 485, 524, 551, 637, 643, 694, 731, 802, 824, 834, 847, 877, 894, 964, 971, 988, 1000, 1035, 1064, 1072, 1100, 1118, 1125, 1134, 1166, 1176, 1192, 1208, 1230, 1263, 1278, 1311, 1318, 1336, 1372, 1412, 1430, 1433, 1524, 1531, 1624, 1648, 1715, 3001, 3111, 3132, 3152, 3169, 3172, 3206, 3211, 3212, 3223, 3839
Zero-point energy: 122.7 kcal/mol
Entropy at 298.15 K (vibrations below 60 cm^-1 counted as 60): 483.1 J/(mol K)
Rotational constants (GHz): 1.096, 0.265, 0.232

**O[C@H](/C=C/[C@@H]1CO1)c1ccc(Cl)cc1, C11H11ClO2**

Frequencies (harmonic, cm-1): 22, 36, 47, 100, 132, 154, 194, 224, 248, 276, 305, 335, 388, 415, 430, 475, 541, 571, 637, 690, 722, 740, 806, 808, 843, 847, 880, 897, 950, 966, 985, 987, 1003, 1035, 1072, 1099, 1117, 1118, 1140, 1164, 1177, 1193, 1215, 1225, 1275, 1283, 1312, 1322, 1325, 1368, 1411, 1430, 1440, 1524, 1528, 1624, 1645, 1726, 2993, 3108, 3132, 3175, 3176, 3188, 3190, 3208, 3211, 3212, 3841
Zero-point energy: 122.7 kcal/mol
Entropy at 298.15 K (vibrations below 60 cm^-1 counted as 60): 482.6 J/(mol K)
Rotational constants (GHz): 1.163, 0.260, 0.234

**O[C@H](/C=C/CCl)Cc1ccccc1, C11H13ClO**

Frequencies (harmonic, cm-1): 29, 46, 49, 68, 100, 117, 210, 250, 258, 343, 349, 371, 408, 413, 463, 533, 578, 629, 649, 714, 739, 766, 813, 834, 863, 880, 924, 937, 986, 991, 996, 1008, 1018, 1038, 1050, 1103, 1110, 1140, 1173, 1182, 1199, 1220, 1232, 1245, 1282, 1300, 1328, 1333, 1340, 1361, 1377, 1439, 1481, 1489, 1493, 1533, 1631, 1653, 1727, 2973, 3043, 3089, 3098, 3146, 3150, 3169, 3174, 3188, 3197, 3199, 3209, 3811
Zero-point energy: 134.7 kcal/mol
Entropy at 298.15 K (vibrations below 60 cm^-1 counted as 60): 479.4 J/(mol K)
Rotational constants (GHz): 2.699, 0.212, 0.208

**O[C@H](/C=C\CCl)Cc1ccccc1, C11H13ClO**

Frequencies (harmonic, cm-1): 28, 45, 50, 72, 102, 158, 195, 266, 311, 324, 329, 359, 412, 415, 487, 540, 578, 616, 629, 714, 718, 763, 795, 837, 862, 880, 928, 932, 989, 992, 1007, 1009, 1019, 1037, 1050, 1080, 1091, 1111, 1167, 1175, 1199, 1214, 1232, 1264, 1269, 1285, 1328, 1341, 1356, 1364, 1402, 1442, 1487, 1489, 1496, 1534, 1632, 1654, 1708, 3019, 3052, 3096, 3105, 3148, 3164, 3166, 3176, 3178, 3187, 3196, 3208, 3834
Zero-point energy: 134.8 kcal/mol
Entropy at 298.15 K (vibrations below 60 cm^-1 counted as 60): 475.1 J/(mol K)
Rotational constants (GHz): 0.732, 0.553, 0.376